# Conformers, calculated (gas phase, atoms numbered as in the SMILES, hydrogens last, ±0.004 eV)

## [N-]=[N+]=N/C=C/[C@@H]1CO1

conformer  shape                                energy above the lowest (eV)
1          N2-N3-C4-C5 179°; C4-C5-C6-C7 -155°  0.000
2          N2-N3-C4-C5 -179°; C4-C5-C6-C7 71°   0.005

## [N-]=[N+]=N/C=C\Cc1ccccc1

conformer  shape                                                 energy above the lowest (eV)
1          N2-N3-C4-C5 179°; C4-C5-C6-C7 111°; C5-C6-C7-C8 -65°  0.000
2          N2-N3-C4-C5 178°; C4-C5-C6-C7 115°; C5-C6-C7-C8 106°  0.001

## [N-]=[N+]=N/C=C/c1ccco1

conformer  shape                                 energy above the lowest (eV)
1          N2-N3-C4-C5 -180°; C4-C5-C6-C7 -180°  0.000
2          N2-N3-C4-C5 -180°; C4-C5-C6-C7 0°     0.075